## Computed electron affinities of radicals (gas phase, 298.15 K, ±2 kJ/mol)

radical: anion, electron affinity (kJ/mol)
- O=C(OC1Cc2ncnc(Br)c2CO1)c1ccc2c(c1)[N]CC2: O=C(OC1Cc2ncnc(Br)c2CO1)c1ccc2c(c1)[N-]CC2, 180
- O=S(=O)(Nc1ccccc1F)[C]1CCCC2CCCCC2O1: O=S(=O)(Nc1ccccc1F)[C-]1CCCC2CCCCC2O1, 187
- C[CH]C(=O)Nc1cccc(C=O)c1: C[CH-]C(=O)Nc1cccc(C=O)c1, 189
- CN(C)C1CCC(=O)[C](Br)C1: CN(C)C1CCC(=O)[C-](Br)C1, 196
- CN(C)C1C[CH]C(=O)C(Br)C1: CN(C)C1C[CH-]C(=O)C(Br)C1, 200
- C[N]c1cncc(F)c1: C[N-]c1cncc(F)c1, 204
- CCC(=O)[N]c1cccc(C=O)c1: CCC(=O)[N-]c1cccc(C=O)c1, 292
- O=S(=O)([N]c1ccccc1F)C1CCCC2CCCCC2O1: O=S(=O)([N-]c1ccccc1F)C1CCCC2CCCCC2O1, 317
- O=S(=O)([N]c1cc2cnncc2nn1)c1ccnnn1: O=S(=O)([N-]c1cc2cnncc2nn1)c1ccnnn1, 436